Geometry, computed (gas phase, Å, at the energy minimum):

22
C7H13NO
H -2.20 1.35 1.09
H 1.68 0.49 -1.91
H 2.05 -1.71 -0.86
C -0.13 0.86 -0.80
C -1.52 0.27 -0.71
H 1.28 1.79 0.52
H -1.93 -0.09 -1.65
H -0.07 -1.37 1.80
C 0.58 0.95 0.55
N 0.93 -1.23 1.86
C -2.49 0.64 0.32
C 1.17 -1.14 -0.59
H 2.41 -0.17 0.89
H 1.12 -0.76 2.74
C 0.79 -0.07 -1.60
C 1.35 -0.39 0.74
H 0.34 -1.85 -0.47
H -3.55 0.56 0.11
O -1.80 -0.62 0.38
H -0.10 1.12 1.39
H 0.32 -0.47 -2.50
H -0.23 1.83 -1.28

Structure: N[C@H]1CC[C@@H]([C@@H]2CO2)C1